**Proton affinities of C1CC(OCC2CCCCC3CCCC32)C1, calculated (gas phase, 298.15 K, from a machine-learned potential, ±3 kJ/mol)**

ion formed: atom; proton affinity (kJ/mol)
C1CC([OH+]CC2CCCCC3CCCC32)C1: O; 852